Bonds broken and formed (computed, isolated molecules, 298.15 K, bond dissociation enthalpies in kJ/mol, ±2 kJ/mol)

ON=C(Cl)CC(F)F + CCl -> CC(CC(F)F)=NO + ClCl
Broken: C-Cl in ON=C(Cl)CC(F)F 378, C-Cl in CCl 350
Formed: C-C in CC(CC(F)F)=NO 415, Cl-Cl in ClCl 242
ΔH = 728 - 657 = 71 kJ/mol